**Electron affinities of radicals (computed, isolated molecules, 298.15 K, from a machine-learned potential, ±1.9 kJ/mol)**

radical,anion,electron affinity (kJ/mol)
C#CCC(=O)CC[NH],C#CCC(=O)CC[NH-],131
C#CCCC(=O)[C](C)C,C#CCCC(=O)[C-](C)C,156
C#CCCC(=O)[CH]O,C#CCCC(=O)[CH-]O,160
C#CCC(=O)[CH]C1CC1,C#CCC(=O)[CH-]C1CC1,175
C#CCC(=O)[CH]SC,C#CCC(=O)[CH-]SC,191
C#CC[CH]C(=O)C(C)C,C#CC[CH-]C(=O)C(C)C,195
C#CCC(=O)[CH]CN,C#CCC(=O)[CH-]CN,203
C#C[CH]C(=O)CC1CC1,C#C[CH-]C(=O)CC1CC1,208
C#C[CH]C(=O)CCN,C#C[CH-]C(=O)CCN,214
C#C[CH]C(=O)CSC,C#C[CH-]C(=O)CSC,220
C#CC[CH]C(=O)CO,C#CC[CH-]C(=O)CO,223
C#CCCC(=O)C[O],C#CCCC(=O)C[O-],240
C#C[CH]C(=O)OC(C)=O,C#C[CH-]C(=O)OC(C)=O,258
C#CCC(=O)OC([CH2])=O,C#CCC(=O)OC([CH2-])=O,260
[C]#CCCC(=O)C(C)C,[C-]#CCCC(=O)C(C)C,306
[C]#CCC(=O)CCN,[C-]#CCC(=O)CCN,321
[C]#CCC(=O)CC1CC1,[C-]#CCC(=O)CC1CC1,323
[C]#CCC(=O)CSC,[C-]#CCC(=O)CSC,329
[C]#CCCC(=O)CO,[C-]#CCCC(=O)CO,344
[C]#CCC(=O)OC(C)=O,[C-]#CCC(=O)OC(C)=O,347